Electron affinities of radicals (computed, gas phase, 298.15 K, machine-learned potential, ±0.5 kcal/mol)

{"radical": "C=COC(=O)[CH][SiH3]", "anion": "C=COC(=O)[CH-][SiH3]", "electron_affinity_kcal_per_mol": 61.1}
{"radical": "[C]#Cc1nccc(CCO)n1", "anion": "[C-]#Cc1nccc(CCO)n1", "electron_affinity_kcal_per_mol": 84.7}
{"radical": "C#Cc1nccc(CC[O])n1", "anion": "C#Cc1nccc(CC[O-])n1", "electron_affinity_kcal_per_mol": 57.1}
{"radical": "Cc1ncccc1[NH]", "anion": "Cc1ncccc1[NH-]", "electron_affinity_kcal_per_mol": 42.7}
{"radical": "N#C[C](N)C(=O)OCC(F)(F)F", "anion": "N#C[C-](N)C(=O)OCC(F)(F)F", "electron_affinity_kcal_per_mol": 54.9}
{"radical": "N#CC([NH])C(=O)OCC(F)(F)F", "anion": "N#CC([NH-])C(=O)OCC(F)(F)F", "electron_affinity_kcal_per_mol": 55.3}
{"radical": "CC([O])=CCF", "anion": "CC([O-])=CCF", "electron_affinity_kcal_per_mol": 50.2}